## Proton affinities (computed, isolated molecules, 298.15 K, ±2 kJ/mol)

### C=CCCC(N)=O

{"ion_formed": "C=CCCC(N)=[OH+]", "atom": "O", "proton_affinity_kj_per_mol": 901}

### NCc1cccnc1C(N)=O

{"ion_formed": "NC(=O)c1ncccc1C[NH3+]", "atom": "N", "proton_affinity_kj_per_mol": 979}
{"ion_formed": "NCc1ccc[nH+]c1C(N)=O", "atom": "N", "proton_affinity_kj_per_mol": 955}
{"ion_formed": "NCc1cccnc1C(N)=[OH+]", "atom": "O", "proton_affinity_kj_per_mol": 949}

### O=C(c1cnno1)C1(CCO)Cc2nc[nH]c2C1

{"ion_formed": "O=C(c1cnno1)C1(CCO)Cc2[nH]c[nH+]c2C1", "atom": "N", "proton_affinity_kj_per_mol": 966}
{"ion_formed": "OCCC1(C(=[OH+])c2cnno2)Cc2nc[nH]c2C1", "atom": "O", "proton_affinity_kj_per_mol": 862}
{"ion_formed": "O=C(c1c[nH+]no1)C1(CCO)Cc2nc[nH]c2C1", "atom": "N", "proton_affinity_kj_per_mol": 847}
{"ion_formed": "O=C(c1cn[nH+]o1)C1(CCO)Cc2nc[nH]c2C1", "atom": "N", "proton_affinity_kj_per_mol": 815}

### 2-dimethoxyphosphorylpyridine (COP(=O)(OC)c1ccccn1)

{"ion_formed": "COP(=O)(OC)c1cccc[nH+]1", "atom": "N", "proton_affinity_kj_per_mol": 956}
{"ion_formed": "COP(=[OH+])(OC)c1ccccn1", "atom": "O", "proton_affinity_kj_per_mol": 927}

### CC(N)CCC(F)(F)F

{"ion_formed": "CC([NH3+])CCC(F)(F)F", "atom": "N", "proton_affinity_kj_per_mol": 917}

### C#CC(N)C(=O)NCO

{"ion_formed": "C#CC([NH3+])C(=O)NCO", "atom": "N", "proton_affinity_kj_per_mol": 909}
{"ion_formed": "C#CC(N)C(=[OH+])NCO", "atom": "O", "proton_affinity_kj_per_mol": 898}

### COc1ccc(CSSCS)cc1

{"ion_formed": "COc1ccc(CSSC[SH2+])cc1", "atom": "S", "proton_affinity_kj_per_mol": 839}
{"ion_formed": "COc1ccc(C[SH+]SCS)cc1", "atom": "S", "proton_affinity_kj_per_mol": 838}
{"ion_formed": "COc1ccc(CS[SH+]CS)cc1", "atom": "S", "proton_affinity_kj_per_mol": 835}
{"ion_formed": "C[OH+]c1ccc(CSSCS)cc1", "atom": "O", "proton_affinity_kj_per_mol": 785}